Tautomers, computed (gas phase, 298.15 K, from a machine-learned potential, ±1.6 kJ/mol)

tautomer A	tautomer B	ΔH (A to B) (kJ/mol)	ΔG (A to B) (kJ/mol)
O=C1OCCC1CCO	OCCC1=C(O)OCC1	95	94
CCCSCOC(C)=O	C=C(O)OCSCCC	110	113
OCOc1nn[nH]n1	OCOc1nnn[nH]1	-1	-1
ClC1=NNCC1	ClC1=CCNN1	59	59